## Geometry (calculated, gas phase, Å, at the energy minimum)

### N#CC[C@H](C=O)CC1CCC1, C9H13NO

Rotational constants (GHz): 1.342, 0.829, 0.587

24
N#CC[C@H](C=O)CC1CCC1
H 3.5408 -0.7574 -0.8479
H -0.1267 -0.7128 -1.2044
C 2.4816 -0.7555 -1.0912
H 1.4162 1.2527 -1.1873
H 0.2498 -0.4954 1.8163
N -3.6302 -1.3403 -0.5896
C -1.3014 0.7128 0.9517
H -1.9165 0.6413 1.8559
H 2.0154 0.7614 0.4078
C -0.3883 -0.5212 0.9277
C -0.4914 1.9748 1.1120
H 1.3087 -2.6836 -0.8073
H 0.2028 1.9747 1.9718
O -0.5723 2.9343 0.3853
C 1.6174 0.4002 -0.5426
H -2.8823 1.6920 -0.1496
H 1.9393 -1.9299 0.6715
H -1.6291 1.0220 -1.1639
C -3.0167 -0.3689 -0.4596
H -1.0106 -1.4142 1.0155
H 2.3627 -0.8564 -2.1686
C 1.5621 -1.7381 -0.3340
C 0.4856 -0.6308 -0.3038
C -2.2169 0.8385 -0.2657

### C[C@H](c1ccco1)[C@]12CCCCC[C@@]1(S(N)(=O)=O)CCC2, C16H25NO3S

Rotational constants (GHz): 0.473, 0.245, 0.214

46
C[C@H](c1ccco1)[C@]12CCCCC[C@@]1(S(N)(=O)=O)CCC2
O -1.8657 -2.1203 1.9210
H -2.1252 0.1317 0.8425
H -3.5735 -2.6634 2.9571
H -2.4791 -2.7708 -1.2186
H 1.5562 1.5284 2.3811
C -0.1405 -0.0777 -0.0714
H 1.6051 3.4396 -1.6888
S 2.7171 -0.1541 0.0261
H 4.4329 0.3388 1.3194
C -3.5760 -2.9264 0.7396
H 1.4409 -2.1439 -1.1579
H -1.2946 1.1132 -3.1731
O 2.8853 -0.1484 -1.3976
H 0.7079 -3.5019 -0.3161
H -0.1726 -2.6794 -1.5955
H 2.2094 2.5134 0.3213
H -0.8566 0.0102 2.8620
H -1.3684 1.6380 0.3889
C -0.1154 -1.6143 0.3045
C -0.5224 0.8018 2.1961
H -2.1091 1.4087 -1.6676
C 0.5086 -2.5283 -0.7604
C 1.1098 2.4786 -1.5338
C 1.2582 2.1342 -0.0508
H 1.6379 1.7567 -2.1553
O 2.8295 -1.3746 0.7668
C -1.1712 0.6551 0.8124
H -0.7898 1.7512 2.6571
C 0.9994 0.6923 1.9607
H 0.4464 -0.1830 -2.1427
H -4.5384 -3.3372 0.4916
C -0.4571 0.0346 -1.5726
C -3.1374 -2.6005 1.9777
C 1.1610 0.6671 0.4263
C -0.3426 2.6239 -1.9709
H 0.4978 2.6889 0.5041
C -2.4954 -2.6288 -0.1526
H -0.3723 3.1540 -2.9237
C -1.4822 -2.1357 0.6085
H 0.4611 -1.7284 1.2213
N 3.8530 0.8557 0.6743
H -0.8448 3.2773 -1.2523
H -1.1563 -0.7719 -1.8019
H 1.3949 -0.2191 2.4035
H 4.3928 1.3118 -0.0473
C -1.1185 1.3031 -2.1127

### C[C@H](c1ccco1)[C@@]12CCCCC[C@]1(S(N)(=O)=O)CCC2, C16H25NO3S

Rotational constants (GHz): 0.398, 0.285, 0.250

46
C[C@H](c1ccco1)[C@@]12CCCCC[C@]1(S(N)(=O)=O)CCC2
O -1.9700 1.7738 1.3422
H 2.6249 -0.7003 1.3714
C -2.8514 -1.0679 0.8582
H 1.5125 -2.0562 -0.0422
H 2.3988 -0.1786 -1.7281
C 1.5997 -0.9083 -1.8537
C 1.5324 1.8840 -0.4162
C -0.1525 0.8356 -2.6663
H 1.0912 -0.4056 -3.8870
H -0.3557 -2.3077 3.1959
H -1.4507 0.1776 -1.0671
H -0.0220 -1.7505 -0.7941
C 0.2042 1.1513 -0.0944
H 0.7686 -2.7216 1.9140
C 0.6576 -0.2139 0.5633
H -0.1446 -1.2765 -3.0068
H 1.7394 0.5125 2.2869
C 0.5923 -0.4728 -2.9177
H -1.4006 1.8996 -1.3284
H 2.0863 -1.8121 -2.2259
C -0.3302 -0.8524 1.6078
H -3.2211 -0.0835 1.0751
O -1.4635 -2.8000 0.6655
H 3.4599 0.9445 -0.1019
H 0.4923 1.6875 -2.8860
C -0.7760 1.0070 -1.2804
H -0.6735 -0.0611 2.2724
C -3.5775 -2.1829 0.3280
C -1.5690 -1.4831 1.0394
O 0.2617 2.4191 2.2303
C 0.3686 -1.8940 2.4959
H 1.4306 2.9611 -0.3101
H -2.7607 -4.2191 -0.0945
N -0.7643 3.6635 0.3265
S -0.6260 2.2191 1.1229
C -2.6879 -3.1987 0.2338
C 2.6230 1.3052 0.4953
H 1.1746 -1.4466 3.0702
C 0.9234 -1.2777 -0.5286
H 1.7823 1.7175 -1.4567
H -1.7359 3.9387 0.3006
H -0.1851 4.3675 0.7611
H -0.9697 0.8989 -3.3883
H -4.6193 -2.2210 0.0635
C 1.9705 0.1656 1.2822
H 3.0125 2.0625 1.1721